Enthalpies of isomers (calculated, gas phase, 298.15 K):

C11H17N3O (±0.2 kcal/mol)

isomer,enthalpy above the lowest of these (kcal/mol)
C#C[C@@]1(NC(C)=O)CN[C@@H]2CCN[C@H]2C1,2.8
C#C[C@@]1(NC(C)=O)CN[C@H]2CCN[C@@H]2C1,1.4
C#C[C@@]1(NC(C)=O)CN[C@H]2CCN[C@H]2C1,0.1
C#C[C@@]1(NC(C)=O)CN[C@@H]2CCN[C@@H]2C1,0.0

C2H6NO7P (±0.5 kcal/mol)

isomer,enthalpy above the lowest of these (kcal/mol)
O=[N+]([O-])[C@@H](CO)OP(=O)(O)O,4.2
O=[N+]([O-])[C@@H](O)COP(=O)(O)O,0.0

C7H17NS2Si (±0.2 kcal/mol)

isomer,enthalpy above the lowest of these (kcal/mol)
CS[C@@H]1CN[C@@H]([Si](C)(C)C)S1,1.4
CS[C@@H]1CN[C@H]([Si](C)(C)C)S1,0.0

C8H14N2O (±0.5 kcal/mol)

isomer,enthalpy above the lowest of these (kcal/mol)
CC(=O)C/C=C/C=N/N(C)C,32.1
CC(=O)C/N=C/C=C/N(C)C,17.6
C=C(C)/C=C/N(C)CC(N)=O,1.0
C=C(C)CN(C)/C=C/C(N)=O,0.0

C14H21N3O2S (±0.3 kcal/mol)

isomer,enthalpy above the lowest of these (kcal/mol)
COc1nnc(OC)c(CCC[C@@H]2CC[C@H]3S[C@H]3C2)n1,0.1
COc1nnc(OC)c(CCC[C@@H]2CC[C@@H]3S[C@@H]3C2)n1,0.0

C6H8O2 (±0.18 kcal/mol)

isomer,enthalpy above the lowest of these (kcal/mol)
COC1=C[C@@H]1[C@H]1CO1,0.6
COC1=C[C@@H]1[C@@H]1CO1,0.0

C7H13NS (±0.19 kcal/mol)

isomer,enthalpy above the lowest of these (kcal/mol)
C=C[C@@H]1CCC[C@@H](S)N1,0.9
C=C[C@@H]1CCC[C@H](S)N1,0.0

C10H8F3NO3 (±0.3 kcal/mol)

isomer,enthalpy above the lowest of these (kcal/mol)
O=C(CC(F)(F)F)O/N=C/Oc1ccccc1,0.2
O=C(CC(F)(F)F)O/N=C\Oc1ccccc1,0.0